Calculated isomers (isolated molecules, 298.15 K):

C15H19F2N3O2S (±4 kJ/mol):

isomer: ΔH relative to the lowest isomer listed (kJ/mol)
C=Cc1nc(N(C(C)=O)C(=O)N(C(F)F)[C@@H]2CCC[C@@H]2C)cs1: 0
CSc1ccccc1C(=O)O[C@@]1(C(F)F)CC[C@@H]2NCN[C@@H]2N1: 28

C13H14N8OS (±1.4 kJ/mol):

C[C@@H](Nc1ncsn1)c1ncnc(/C(C#N)=N/[C@H]2C[C@@H](O)C2)n1: 0
C[C@@H](Nc1ncsn1)c1ncnc(/C(C#N)=N\[C@H]2C[C@H](O)C2)n1: 5
C[C@@H](Nc1ncsn1)c1ncnc(/C(C#N)=N/[C@H]2C[C@H](O)C2)n1: 5
C[C@@H](Nc1ncsn1)c1ncnc(/C(C#N)=N\[C@H]2C[C@@H](O)C2)n1: 7

C3H10O3SSi (±1.5 kJ/mol):

CCO[SiH2]S(C)(=O)=O: 0
C[S@@](=O)CO[SiH2]CO: 62
CS(=O)(=O)C[SiH2]CO: 81
CS(=O)(=O)OCC[SiH3]: 90
CS(=O)(=O)[C@@H](O)C[SiH3]: 96
C[C@@H]([SiH3])OS(C)(=O)=O: 100
C[S@@](=O)C(O)(O)C[SiH3]: 110
CS(=O)(=O)COC[SiH3]: 171

C8H16OS2 (±0.9 kJ/mol):

CCO[C@@H]1CSC[C@H](SC)C1: 0
CCO[C@@H]1CSC[C@@H](SC)C1: 1

C13H17NO3 (±1.1 kJ/mol):

COc1ccc(/C=C/N(C)CCC(=O)O)cc1: 0
COc1ccc(/C=C\N(C)CCC(=O)O)cc1: 16

C10H18F2N2S (±1 kJ/mol):

C[C@@H]([C@@H]1NCCS1)N1CCC[C@H]1C(F)F: 0
C[C@@H]([C@H]1NCCS1)N1CCC[C@@H]1C(F)F: 1
C[C@@H]([C@H]1NCCS1)N1CCC[C@H]1C(F)F: 2
C[C@@H]([C@@H]1NCCS1)N1CCC[C@@H]1C(F)F: 10

C5H5ClO (±1.4 kJ/mol):

2-chloromethylfuran (ClCc1ccco1): 0
CC#C[C@@H]1O[C@H]1Cl: 207

C8H15BrO2 (±2 kJ/mol):

CC(C)[C@@H](Br)CCCC(=O)O: 0
CC(C)CC(=O)O[C@@H](C)CBr: 31
COC(=O)CC[C@@H](Br)C(C)C: 43
COC(=O)C[C@@H](Br)C(C)(C)C: 43
CC(C)(C)CC(=O)C[C@@H](O)Br: 62
COC(=O)[C@@H](Br)CCC(C)C: 62
COC(Br)(CC1CCC1)OC: 221
COC(CBr)(OC)C1CCC1: 244